Distorted molecules: calculated positions (pm) and forces (nN, ±0.014); atoms in the order of the SMILES, hydrogens last

# C[Si](C)(C)C=C=CCCC#N

Energy above the relaxed shape: 83 zJ

{"atoms": ["C", "Si", "C", "C", "C", "C", "C", "C", "C", "C", "N", "H", "H", "H", "H", "H", "H", "H", "H", "H", "H", "H", "H", "H", "H", "H"],
 "positions": [[-213.9, 13.5, -9.5], [-106.3, -89.3, 97.1], [-77.0, -256.4, 19.0], [-184.5, -107.4, 262.1], [61.3, 0.0, 118.8], [90.4, 105.6, 58.6], [122.8, 218.6, -5.3], [198.6, 219.3, -137.3], [236.1, 81.9, -190.2], [122.0, -0.9, -232.5], [30.4, -58.2, -270.5], [-310.5, -24.8, -24.3], [-166.4, 29.2, -113.4], [-232.3, 117.9, 29.8], [-36.1, -247.4, -78.8], [-168.6, -309.3, 13.1], [-6.6, -313.8, 81.4], [-119.6, -162.7, 327.4], [-197.5, -8.8, 313.7], [-281.6, -157.9, 257.2], [128.2, -40.5, 197.3], [91.9, 310.2, 26.4], [136.6, 270.2, -213.9], [290.6, 280.2, -124.7], [288.5, 27.4, -113.4], [306.4, 89.7, -273.9]],
 "forces": [[2.151, 4.077, -2.418], [1.028, 0.201, -0.854], [1.338, 0.662, 2.008], [-0.617, 1.456, 1.401], [-2.053, -6.102, 3.876], [2.321, 7.444, -3.607], [0.969, -5.81, -1.633], [-0.512, 0.989, -0.198], [0.382, -0.422, -0.328], [1.783, 1.921, 0.587], [-1.581, -1.238, -0.598], [-2.085, -1.397, -0.388], [-1.098, -0.557, 2.391], [0.69, -1.625, -0.268], [0.56, 0.215, -1.309], [-1.472, -1.023, -0.073], [-0.419, 0.123, -0.377], [0.409, -0.851, 0.622], [-0.101, -1.089, -0.93], [0.31, 0.17, 0.013], [-0.361, 0.449, -0.796], [-1.368, 3.63, 1.827], [0.532, -0.194, 0.62], [-0.7, -0.655, -0.256], [0.342, -0.463, 0.622], [-0.448, 0.084, 0.064]]}

# C[S@@](=O)COCC=O

Energy above the relaxed shape: 1201 zJ

{"atoms": ["C", "S", "O", "C", "O", "C", "C", "O", "H", "H", "H", "H", "H", "H", "H", "H"],
 "positions": [[79.0, -146.1, 208.8], [-81.0, -46.0, 164.0], [-24.3, 107.8, 170.4], [-76.5, -67.2, -8.3], [24.7, -36.6, -72.9], [71.0, 101.9, -112.3], [-39.5, 115.1, -235.1], [-102.7, 49.0, -275.6], [36.8, -242.5, 200.0], [109.6, -113.8, 309.7], [159.7, -89.0, 151.5], [-81.7, -192.9, -20.9], [-156.8, -8.2, -70.4], [151.4, 123.0, -163.3], [8.5, 164.9, -26.8], [-17.3, 235.9, -247.8]],
 "forces": [[-0.667, 6.348, -0.158], [4.818, 6.847, 3.462], [-2.672, -5.243, 0.404], [-9.447, -5.518, -1.816], [17.329, 1.384, -5.136], [-19.719, -3.091, 5.747], [35.346, 38.139, 22.552], [-31.648, -32.61, -20.673], [1.457, -2.287, -0.613], [-1.554, -0.861, -0.033], [-1.874, -2.928, -0.465], [-1.136, 4.747, 0.372], [-0.938, -2.362, 3.867], [8.312, 0.462, -2.233], [4.44, -1.139, -3.273], [-2.049, -1.885, -2.004]]}